## Calculated tautomeric equilibria (gas phase, 298.15 K, from a machine-learned potential, ±2 kJ/mol)

{"tautomer_a": "C#CCC(C)CNC(=C)O", "tautomer_b": "C#CCC(C)CNC(C)=O", "delta_h_a_to_b_kj_per_mol": -106.9, "delta_g_a_to_b_kj_per_mol": -109.4}
{"tautomer_a": "C#CCC(C)CN=C(C)O", "tautomer_b": "C#CCC(C)CNC(C)=O", "delta_h_a_to_b_kj_per_mol": -57.7, "delta_g_a_to_b_kj_per_mol": -58.8}
{"tautomer_a": "C=CC(=N)C(O)OCC(C)C", "tautomer_b": "C=CC(N)C(=O)OCC(C)C", "delta_h_a_to_b_kj_per_mol": -70.1, "delta_g_a_to_b_kj_per_mol": -73.0}
{"tautomer_a": "C=CC(N)=C(O)OCC(C)C", "tautomer_b": "C=CC(N)C(=O)OCC(C)C", "delta_h_a_to_b_kj_per_mol": -68.6, "delta_g_a_to_b_kj_per_mol": -71.2}
{"tautomer_a": "CC(C)C(=O)CC=CO", "tautomer_b": "CC(C)C(=O)CCC=O", "delta_h_a_to_b_kj_per_mol": -30.0, "delta_g_a_to_b_kj_per_mol": -33.2}
{"tautomer_a": "CC(C)C(O)=CC=CO", "tautomer_b": "CC(C)C(=O)CCC=O", "delta_h_a_to_b_kj_per_mol": -68.8, "delta_g_a_to_b_kj_per_mol": -72.4}
{"tautomer_a": "CC(C)=C(O)CCC=O", "tautomer_b": "CC(C)C(=O)CCC=O", "delta_h_a_to_b_kj_per_mol": -45.4, "delta_g_a_to_b_kj_per_mol": -46.1}
{"tautomer_a": "CC(C)C(O)=CCC=O", "tautomer_b": "CC(C)C(=O)CCC=O", "delta_h_a_to_b_kj_per_mol": -42.1, "delta_g_a_to_b_kj_per_mol": -44.5}
{"tautomer_a": "C#CCC(=O)C=CC=C(N)O", "tautomer_b": "C#CCC(=O)C=CCC(N)=O", "delta_h_a_to_b_kj_per_mol": -64.8, "delta_g_a_to_b_kj_per_mol": -61.9}
{"tautomer_a": "C#CC=C(O)C=CC=C(N)O", "tautomer_b": "C#CCC(=O)C=CCC(N)=O", "delta_h_a_to_b_kj_per_mol": -75.1, "delta_g_a_to_b_kj_per_mol": -73.8}
{"tautomer_a": "C#CC=C(O)CC=CC(N)=O", "tautomer_b": "C#CCC(=O)C=CCC(N)=O", "delta_h_a_to_b_kj_per_mol": -20.7, "delta_g_a_to_b_kj_per_mol": -18.3}
{"tautomer_a": "C#CC=C(O)C=CCC(N)=O", "tautomer_b": "C#CCC(=O)C=CCC(N)=O", "delta_h_a_to_b_kj_per_mol": -7.3, "delta_g_a_to_b_kj_per_mol": -5.1}
{"tautomer_a": "COC(O)=C1CC=C(O)C(c2ccccc2)C1", "tautomer_b": "COC(=O)C1CCC(=O)C(c2ccccc2)C1", "delta_h_a_to_b_kj_per_mol": -150.2, "delta_g_a_to_b_kj_per_mol": -146.8}
{"tautomer_a": "COC(=O)C1CCC(O)=C(c2ccccc2)C1", "tautomer_b": "COC(=O)C1CCC(=O)C(c2ccccc2)C1", "delta_h_a_to_b_kj_per_mol": -18.6, "delta_g_a_to_b_kj_per_mol": -19.4}
{"tautomer_a": "COC(O)=C1CCC(=O)C(c2ccccc2)C1", "tautomer_b": "COC(=O)C1CCC(=O)C(c2ccccc2)C1", "delta_h_a_to_b_kj_per_mol": -111.7, "delta_g_a_to_b_kj_per_mol": -109.9}
{"tautomer_a": "COC(=O)C1CC=C(O)C(c2ccccc2)C1", "tautomer_b": "COC(=O)C1CCC(=O)C(c2ccccc2)C1", "delta_h_a_to_b_kj_per_mol": -34.5, "delta_g_a_to_b_kj_per_mol": -35.0}
{"tautomer_a": "C=C(O)OCC(N)(O)S", "tautomer_b": "CC(=O)OCC(N)(O)S", "delta_h_a_to_b_kj_per_mol": -113.0, "delta_g_a_to_b_kj_per_mol": -112.3}
{"tautomer_a": "CC(O)=C1CCCc2ocnc21", "tautomer_b": "CC(=O)C1CCCc2ocnc21", "delta_h_a_to_b_kj_per_mol": -12.2, "delta_g_a_to_b_kj_per_mol": -14.3}
{"tautomer_a": "C=C(O)C1CCCc2ocnc21", "tautomer_b": "CC(=O)C1CCCc2ocnc21", "delta_h_a_to_b_kj_per_mol": -46.2, "delta_g_a_to_b_kj_per_mol": -50.8}
{"tautomer_a": "O=C1CC(CCl)=C(O)N1", "tautomer_b": "O=C1CC(CCl)C(=O)N1", "delta_h_a_to_b_kj_per_mol": -96.4, "delta_g_a_to_b_kj_per_mol": -94.2}
{"tautomer_a": "OC1=CC(CCl)C(O)=N1", "tautomer_b": "O=C1CC(CCl)C(=O)N1", "delta_h_a_to_b_kj_per_mol": -142.3, "delta_g_a_to_b_kj_per_mol": -141.7}
{"tautomer_a": "OC1=NC(O)=C(CCl)C1", "tautomer_b": "O=C1CC(CCl)C(=O)N1", "delta_h_a_to_b_kj_per_mol": -128.9, "delta_g_a_to_b_kj_per_mol": -126.8}
{"tautomer_a": "Oc1cc(CCl)c(O)[nH]1", "tautomer_b": "O=C1CC(CCl)C(=O)N1", "delta_h_a_to_b_kj_per_mol": -148.2, "delta_g_a_to_b_kj_per_mol": -143.8}
{"tautomer_a": "C=C(O)CC(=NO)c1ccc(OC)cc1", "tautomer_b": "COc1ccc(C(CC(C)=O)=NO)cc1", "delta_h_a_to_b_kj_per_mol": -45.5, "delta_g_a_to_b_kj_per_mol": -49.8}
{"tautomer_a": "COc1ccc(C(C=C(C)O)N=O)cc1", "tautomer_b": "COc1ccc(C(CC(C)=O)=NO)cc1", "delta_h_a_to_b_kj_per_mol": -114.3, "delta_g_a_to_b_kj_per_mol": -115.6}
{"tautomer_a": "C=C(O)C=C(NO)c1ccc(OC)cc1", "tautomer_b": "COc1ccc(C(CC(C)=O)=NO)cc1", "delta_h_a_to_b_kj_per_mol": -98.1, "delta_g_a_to_b_kj_per_mol": -98.3}
{"tautomer_a": "COc1ccc(C(CC(C)=O)N=O)cc1", "tautomer_b": "COc1ccc(C(CC(C)=O)=NO)cc1", "delta_h_a_to_b_kj_per_mol": -77.3, "delta_g_a_to_b_kj_per_mol": -74.7}
{"tautomer_a": "(2-oxopropyl)benzene, CC(=O)Cc1ccccc1", "tautomer_b": "C=C(O)Cc1ccccc1", "delta_h_a_to_b_kj_per_mol": 46.7, "delta_g_a_to_b_kj_per_mol": 49.8}
{"tautomer_a": "CC(O)=Cc1ccccc1", "tautomer_b": "C=C(O)Cc1ccccc1", "delta_h_a_to_b_kj_per_mol": 17.3, "delta_g_a_to_b_kj_per_mol": 16.7}
{"tautomer_a": "C=C(O)CC1OC1C#N", "tautomer_b": "CC(=O)CC1OC1C#N", "delta_h_a_to_b_kj_per_mol": -48.0, "delta_g_a_to_b_kj_per_mol": -50.6}
{"tautomer_a": "CC(O)=CC1OC1C#N", "tautomer_b": "CC(=O)CC1OC1C#N", "delta_h_a_to_b_kj_per_mol": -30.5, "delta_g_a_to_b_kj_per_mol": -33.8}
{"tautomer_a": "CC(C)(C)C1CCC(O)=C(CO)C1", "tautomer_b": "CC(C)(C)C1CCC(=O)C(CO)C1", "delta_h_a_to_b_kj_per_mol": -38.5, "delta_g_a_to_b_kj_per_mol": -38.7}
{"tautomer_a": "CC(C)(C)C1CC=C(O)C(CO)C1", "tautomer_b": "CC(C)(C)C1CCC(=O)C(CO)C1", "delta_h_a_to_b_kj_per_mol": -44.4, "delta_g_a_to_b_kj_per_mol": -45.1}